# Deprotonation enthalpy by substituent (calculated, isolated molecules, 298.15 K, ±2 kJ/mol)

substituent	molecule	product	deprotonation enthalpy (kJ/mol)
cyano	CC#CNC(=S)NC#N	CC#C[N-]C(=S)NC#N	1341.1
trifluoromethoxy	CC#CNC(=S)NOC(F)(F)F	CC#C[N-]C(=S)NOC(F)(F)F	1355.0
carbamoyl	CC#CNC(=S)NC(N)=O	CC#C[N-]C(=S)NC(N)=O	1363.8
mercapto	CC#CNC(=S)NS	CC#C[N-]C(=S)NS	1385.0
benzyl	CC#CNC(=S)NCc1ccccc1	CC#C[N-]C(=S)NCc1ccccc1	1409.6
H	CC#CNC(N)=S	CC#C[N-]C(N)=S	1414.5
methyl	CC#CNC(=S)NC	CC#C[N-]C(=S)NC	1421.6

substituent	molecule	product	deprotonation enthalpy (kJ/mol)
nitro	C#CCCC[N+](=O)[O-]	C#CCC[CH-][N+](=O)[O-]	1470.2
formyl	C#CCCCC=O	C#CCC[CH-]C=O	1511.2
acetyl	C#CCCCC(C)=O	C#CCC[CH-]C(C)=O	1521.4
methylsulfonyl	C#CCCCS(C)(=O)=O	C#CCC[CH-]S(C)(=O)=O	1522.0
carboxy	C#CCCCC(=O)O	C#CCC[CH-]C(=O)O	1525.1
methoxycarbonyl	C#CCCCC(=O)OC	C#CCC[CH-]C(=O)OC	1536.9
cyano	C#CCCCC#N	C#CCC[CH-]C#N	1549.4
carbamoyl	C#CCCCC(N)=O	C#CCC[CH-]C(N)=O	1549.8